## Bonds broken and formed, calculated (isolated molecules, 298.15 K, bond dissociation enthalpies in kJ/mol, ±2 kJ/mol)

CC(=O)CNc1cccc(C(C)=O)c1 + Br -> CC(=O)CNc1cccc(Br)c1 + CC=O; broken C-C in CC(=O)CNc1cccc(C(C)=O)c1 412.2, Br-H in Br 364.7; formed C-Br in CC(=O)CNc1cccc(Br)c1 344.9, C-H in CC=O 372.9; ΔH 776.9 - 717.8 = 59.1 kJ/mol

CC(=O)CNc1cccc(C=O)c1 + O -> O=Cc1cccc(NCO)c1 + CC=O; broken C-C in CC(=O)CNc1cccc(C=O)c1 320.0, O-H in O 496.4; formed C-O in O=Cc1cccc(NCO)c1 376.8, C-H in CC=O 372.9; ΔH 816.4 - 749.7 = 66.7 kJ/mol

CC(=O)CNc1cccc(Cl)c1 + Cl -> Clc1cccc(Cl)c1 + CC(=O)CN; broken C-N in CC(=O)CNc1cccc(Cl)c1 427.0, Cl-H in Cl 431.1; formed C-Cl in Clc1cccc(Cl)c1 403.2, N-H in CC(=O)CN 419.7; ΔH 858.1 - 822.9 = 35.2 kJ/mol

CC(=O)CNc1cccc(F)c1 + ClCl -> Fc1cccc(NCCl)c1 + CC(=O)Cl; broken C-C in CC(=O)CNc1cccc(F)c1 317.8, Cl-Cl in ClCl 242.0; formed C-Cl in Fc1cccc(NCCl)c1 327.4, C-Cl in CC(=O)Cl 352.4; ΔH 559.8 - 679.8 = -120.0 kJ/mol